# Electron affinities of radicals (computed, isolated molecules, 298.15 K, ±0.6 kcal/mol)

radical: anion; electron affinity (kcal/mol)
- C=C[CH]C(=O)Nc1cccc(C2CC2)c1: C=C[CH-]C(=O)Nc1cccc(C2CC2)c1; 44.1
- C=C[CH]C(=O)Nc1cccc(C=O)c1: C=C[CH-]C(=O)Nc1cccc(C=O)c1; 46.2
- C=C[CH]C(=O)Nc1cccc(C=C)c1: C=C[CH-]C(=O)Nc1cccc(C=C)c1; 48.5
- C=C[CH]C(=O)Nc1cccc(C(N)=O)c1: C=C[CH-]C(=O)Nc1cccc(C(N)=O)c1; 49.2
- C=CCC(=O)[N]c1cccc(C2CC2)c1: C=CCC(=O)[N-]c1cccc(C2CC2)c1; 65.4
- C=CCC(=O)[N]c1cccc(C=C)c1: C=CCC(=O)[N-]c1cccc(C=C)c1; 66.8
- C=CCC(=O)[N]c1cccc(C(N)=O)c1: C=CCC(=O)[N-]c1cccc(C(N)=O)c1; 71.9
- C=CCC(=O)[N]c1cccc(C=O)c1: C=CCC(=O)[N-]c1cccc(C=O)c1; 72.7
- C=CCC(=O)Nc1cccc(C([NH])=O)c1: C=CCC(=O)Nc1cccc(C([NH-])=O)c1; 73.2